**Reaction enthalpies from bond strengths, calculated (isolated molecules, 298.15 K, bond dissociation enthalpies in kcal/mol, from a machine-learned potential, ±0.5 kcal/mol)**

CC(=O)NC1=CC1 + water (O) → CC(=O)NC1=CC1O + hydrogen ([H][H])
Broken: C-H in CC(=O)NC1=CC1 96.9, O-H in water (O) 118.6
Formed: C-O in CC(=O)NC1=CC1O 97.0, H-H in hydrogen ([H][H]) 104.1
ΔH = 215.5 - 201.1 = 14.4 kcal/mol

CC(=O)OC1=CC1 + ammonia (N) → methylamine (CN) + O=COC1=CC1
Broken: C-C in CC(=O)OC1=CC1 95.3, N-H in ammonia (N) 107.2
Formed: C-N in methylamine (CN) 84.2, C-H in O=COC1=CC1 99.4
ΔH = 202.5 - 183.6 = 18.9 kcal/mol